Computed geometry and vibrations of CC(=O)[C@@H]1C(=O)NC(=O)[C@@H]1c1ccccc1, C12H11NO3 (isolated molecules, Å, at the energy minimum)

27
CC(=O)[C@@H]1C(=O)NC(=O)[C@@H]1c1ccccc1 C12H11NO3
H -0.5760 2.7328 3.0548
H -1.1319 -3.9327 -1.7293
C -0.7629 1.0707 0.2029
O 1.8199 0.1228 1.6288
C -1.2564 -1.8350 -2.1689
H 3.0729 0.8176 -1.0988
O 1.4935 3.4747 1.6053
C 2.4761 0.0149 -0.6642
C 0.6793 2.6203 1.3729
H -0.6915 -3.5760 0.6794
O -2.1848 0.8444 2.1917
C -0.9197 -0.3383 -0.2965
C 1.6995 0.5449 0.5023
H -1.3331 0.3043 -2.3021
C 0.6774 1.6471 0.2045
H 1.7808 -0.3325 -1.4306
C -1.0728 -2.9298 -1.3317
N -0.4222 2.3208 2.1488
C -0.7479 -1.4409 0.5397
H -1.4616 -1.9813 -3.2197
H -0.5554 -1.2952 1.5930
H -1.3782 1.7265 -0.4194
C -1.2428 1.3337 1.6289
C -1.1828 -0.5476 -1.6501
H 0.9270 2.1619 -0.7202
H 3.1179 -0.7991 -0.3433
C -0.8244 -2.7289 0.0218

Harmonic vibrations (cm^-1): 38, 47, 58, 81, 128, 140, 151, 169, 202, 274, 278, 303, 410, 437, 458, 513, 532, 556, 604, 626, 637, 641, 678, 709, 717, 738, 783, 804, 859, 901, 907, 930, 949, 989, 1001, 1009, 1020, 1042, 1052, 1058, 1105, 1175, 1184, 1191, 1205, 1213, 1221, 1275, 1316, 1336, 1344, 1360, 1377, 1382, 1398, 1470, 1481, 1489, 1536, 1633, 1655, 1773, 1808, 1849, 3038, 3042, 3110, 3115, 3166, 3166, 3186, 3196, 3204, 3212, 3628
Zero-point energy: 131.9 kcal/mol
Entropy at 298.15 K (vibrations below 60 cm^-1 counted as 60): 494.5 J/(mol K)
Rotational constants (GHz): 0.948, 0.432, 0.365